## Calculated binding of pairs of molecules (gas phase, best geometry found, against the relaxed molecules far apart, ±0.004 eV)

| pair | energy gained on contact (eV) |
| --- | --- |
| [SiH3]CO[SiH3] with uracil (O=c1cc[nH]c(=O)[nH]1) | 0.381 |
| hydrogen sulfide (S) with N-methylacetamide (CNC(C)=O) | 0.204 |
| CCCC(N)=S with aniline (Nc1ccccc1) | 0.366 |